Relaxed molecules, calculated positions (Å). Atoms in no particular order

atom	x (Å)	y (Å)	z (Å)
H1	0.938	-1.899	1.765
N2	0.677	0.294	0.918
N3	0.573	1.656	0.689
H4	-0.478	2.788	-0.754
O5	-1.035	-2.335	-0.658
C6	-0.078	-0.317	0.076
H7	-1.809	0.762	-0.545
H8	-0.804	0.232	-1.895
C9	0.076	1.857	-0.683
C10	-0.780	0.607	-0.877
C11	-0.287	-1.783	0.132
H12	1.445	2.110	0.917
N13	0.411	-2.429	1.095
H14	0.250	-3.409	1.223
H15	0.902	1.870	-1.401

Bonds of each atom but hydrogen, with their lengths:
N2: N3 1.385, C6 1.285
N3: N2 1.385, C9 1.473, H12 1.009
O5: C11 1.220
C6: N2 1.285, C10 1.502, C11 1.482
C9: N3 1.473, H4 1.086, C10 1.527, H15 1.095
C10: C6 1.502, H7 1.092, H8 1.085, C9 1.527
C11: O5 1.220, C6 1.482, N13 1.353
N13: H1 1.004, C11 1.353, H14 1.001

Double bonds: N2=C6, O5=C11

SMILES: NC(=O)C1=NNCC1

Atoms in the order of the SMILES: N13, C11, O5, C6, N2, N3, C9, C10

atom	x (Å)	y (Å)	z (Å)
C1	-0.136	1.755	2.573
S2	-1.424	1.217	-0.051
C3	0.473	-0.660	-1.631
H4	1.860	0.615	-0.592
H5	-1.853	-2.765	-2.160
C6	1.034	-0.060	-0.360
H7	1.432	-0.839	0.290
C8	-0.526	-1.745	-1.340
F9	0.021	3.078	2.284
C10	0.041	0.731	0.447
H11	-1.195	1.514	2.524
H12	0.002	0.091	-2.261
H13	1.278	-1.115	-2.211
H14	0.311	1.557	3.542
O15	-1.262	-2.049	-2.424
O16	0.590	0.987	1.654
O17	-0.649	-2.315	-0.286

Bonds of each atom but hydrogen, with their lengths:
C1: F9 1.363, H11 1.087, H14 1.085, O16 1.401
S2: C10 1.622
C3: C6 1.513, C8 1.503, H12 1.088, H13 1.092
C6: C3 1.513, H4 1.092, H7 1.090, C10 1.504
C8: C3 1.503, O15 1.345, O17 1.205
F9: C1 1.363
C10: S2 1.622, C6 1.504, O16 1.350
O15: H5 0.965, C8 1.345
O16: C1 1.401, C10 1.350
O17: C8 1.205

Double bonds: S2=C10, C8=O17

SMILES: O=C(O)CCC(=S)OCF

Atoms in the order of the SMILES: O17, C8, O15, C3, C6, C10, S2, O16, C1, F9

atom	x (Å)	y (Å)	z (Å)
H1	-1.874	0.523	1.189
N2	-1.371	-1.333	-1.516
C3	-2.156	-0.650	-0.726
C4	-0.211	-0.478	0.180
C5	2.150	0.679	-0.053
H6	1.594	1.575	-0.318
H7	2.293	0.027	-0.913
C8	-1.485	-0.075	0.388
Br9	-3.965	-0.515	-1.124
O10	0.794	0.754	2.225
H11	3.107	0.935	0.393
O12	-0.103	-1.227	-0.928
S13	1.225	-0.215	1.203

Bonds of each atom but hydrogen, with their lengths:
N2: C3 1.306, O12 1.402
C3: N2 1.306, C8 1.422, Br9 1.857
C4: C8 1.352, O12 1.342, S13 1.783
C5: H6 1.087, H7 1.089, H11 1.086, S13 1.798
C8: H1 1.073, C3 1.422, C4 1.352
Br9: C3 1.857
O10: S13 1.473
O12: N2 1.402, C4 1.342
S13: C4 1.783, C5 1.798, O10 1.473

Double bond: O10=S13
Aromatic bonds: N2:C3, N2:O12, C3:C8, C4:C8, C4:O12

SMILES: C[S@@](=O)c1cc(Br)no1

Atoms in the order of the SMILES: C5, S13, O10, C4, C8, C3, Br9, N2, O12

atom	x (Å)	y (Å)	z (Å)
B1	0.363	-1.062	-1.386
C2	0.021	1.706	1.286
C3	0.930	2.657	0.802
H4	2.337	3.116	-0.760
C5	-2.143	-3.269	0.312
O6	-1.370	-2.208	0.075
C7	-0.176	0.519	0.609
C8	1.428	1.194	-1.044
H9	1.981	0.998	-1.954
H10	-0.530	1.914	2.193
F11	-3.015	-3.509	-0.676
F12	-2.829	-3.049	1.422
H13	1.013	-1.187	-2.385
C14	1.636	2.386	-0.377
C15	-0.553	-2.304	-1.114
F16	-1.439	-4.398	0.476
N17	1.087	3.864	1.449
H18	1.933	4.369	1.258
H19	-1.203	-2.460	-1.980
C20	0.521	0.219	-0.581
H21	0.805	3.895	2.413
H22	0.080	-3.194	-1.038
H23	-0.882	-0.196	1.002

Bonds of each atom but hydrogen, with their lengths:
B1: H13 1.198, C15 1.567, C20 1.521
C2: C3 1.402, C7 1.381, H10 1.081
C3: C2 1.402, C14 1.401, N17 1.378
C5: O6 1.334, F11 1.339, F12 1.323, F16 1.341
O6: C5 1.334, C15 1.446
C7: C2 1.381, C20 1.411, H23 1.079
C8: H9 1.083, C14 1.382, C20 1.410
F11: C5 1.339
F12: C5 1.323
C14: C3 1.401, H4 1.082, C8 1.382
C15: B1 1.567, O6 1.446, H19 1.094, H22 1.095
F16: C5 1.341
N17: C3 1.378, H18 1.004, H21 1.005
C20: B1 1.521, C7 1.411, C8 1.410

Aromatic bonds: C2:C3, C2:C7, C3:C14, C7:C20, C8:C14, C8:C20

SMILES: Nc1ccc(BCOC(F)(F)F)cc1

Atoms in the order of the SMILES: N17, C3, C14, C8, C20, B1, C15, O6, C5, F12, F16, F11, C7, C2